Bond strengths of NC(N)C(=O)OC[N+](=O)[O-], computed (isolated molecules, 298.15 K, some bonds left out, machine-learned potential, ±2 kJ/mol)

bond,radicals formed,bond dissociation enthalpy (kJ/mol)
C-N,[CH2]OC(=O)C(N)N + O=[N+][O-],249
C-N,[NH2] + N[CH]C(=O)OC[N+](=O)[O-],286
C-H,N[C](N)C(=O)OC[N+](=O)[O-] + [H],309
C-C,N[CH]N + O=[C]OC[N+](=O)[O-],374
C-O,NC(N)[C]=O + [O]C[N+](=O)[O-],413
C-H,NC(N)C(=O)O[CH][N+](=O)[O-] + [H],418
N-H,[NH]C(N)C(=O)OC[N+](=O)[O-] + [H],434